**Bonds broken and formed (calculated, isolated molecules, 298.15 K, bond dissociation enthalpies in kcal/mol, from a machine-learned potential, ±0.5 kcal/mol)**

CC(=O)C(C)N=[N+]=[N-] + C → CC(C)N=[N+]=[N-] + CC=O; broken C-C in CC(=O)C(C)N=[N+]=[N-] 72.3, C-H in C 104.7; formed C-C in CC(C)N=[N+]=[N-] 81.6, C-H in CC=O 89.1; ΔH 177.0 - 170.7 = 6.3 kcal/mol